# Conformers (computed, isolated molecules, atoms numbered as in the SMILES, hydrogens last, ±0.1 kcal/mol)

## C/C=C(\C)O

| conformer | shape | relative energy (kcal/mol) |
| --- | --- | --- |
| 1 | C2-C3-O5-H13 -1° | 0.00 |
| 2 | C2-C3-O5-H13 180° | 1.59 |

## C=CC/C(C#CC)=N\O

| conformer | shape | relative energy (kcal/mol) |
| --- | --- | --- |
| 1 | C1-C2-C3-C4 117°; C2-C3-C4-C5 -96°; C4-N8-O9-H18 178° | 0.00 |
| 2 | C1-C2-C3-C4 -117°; C2-C3-C4-C5 93°; C4-N8-O9-H18 -178° | 0.01 |
| 3 | C1-C2-C3-C4 -117°; C2-C3-C4-C5 -78°; C4-N8-O9-H18 180° | 0.50 |
| 4 | C1-C2-C3-C4 -117°; C2-C3-C4-C5 -83°; C4-N8-O9-H18 180° | 0.52 |

## CC(C)(C)/C=C/C=C\C1CC1

| conformer | shape | relative energy (kcal/mol) |
| --- | --- | --- |
| 1 | C1-C2-C5-C6 -1°; C5-C6-C7-C8 -179°; C7-C8-C9-C10 -145° | 0.00 |
| 2 | C1-C2-C5-C6 -1°; C5-C6-C7-C8 40°; C7-C8-C9-C10 159° | 1.14 |
| 3 | C1-C2-C5-C6 -121°; C5-C6-C7-C8 180°; C7-C8-C9-C10 36° | 1.21 |
| 4 | C1-C2-C5-C6 -122°; C5-C6-C7-C8 -34°; C7-C8-C9-C10 -120° | 2.69 |

## CC(C)(C)/C=C\C=C\C1CC1

| conformer | shape | relative energy (kcal/mol) |
| --- | --- | --- |
| 1 | C1-C2-C5-C6 62°; C5-C6-C7-C8 179°; C7-C8-C9-C10 -90° | 0.00 |
| 2 | C1-C2-C5-C6 -180°; C5-C6-C7-C8 -180°; C7-C8-C9-C10 -35° | 0.35 |
| 3 | C1-C2-C5-C6 1°; C5-C6-C7-C8 -180°; C7-C8-C9-C10 -89° | 0.46 |
| 4 | C1-C2-C5-C6 -3°; C5-C6-C7-C8 -180°; C7-C8-C9-C10 -40° | 0.87 |
| 5 | C1-C2-C5-C6 -143°; C5-C6-C7-C8 -54°; C7-C8-C9-C10 149° | 3.27 |

## OCc1cc(Cc2ccccc2)ccn1

| conformer | shape | relative energy (kcal/mol) |
| --- | --- | --- |
| 1 | H16-O1-C2-C3 1°; O1-C2-C3-C4 179°; C4-C5-C6-C7 134°; C5-C6-C7-C8 -61°; hydrogen bond O1-H···N15 1.97 Å | 0.00 |
| 2 | H16-O1-C2-C3 -4°; O1-C2-C3-C4 -177°; C4-C5-C6-C7 -41°; C5-C6-C7-C8 -66°; hydrogen bond O1-H···N15 1.98 Å | 0.02 |
| 3 | H16-O1-C2-C3 -1°; O1-C2-C3-C4 -178°; C4-C5-C6-C7 -119°; C5-C6-C7-C8 -115°; hydrogen bond O1-H···N15 1.97 Å | 0.04 |
| 4 | H16-O1-C2-C3 2°; O1-C2-C3-C4 178°; C4-C5-C6-C7 -165°; C5-C6-C7-C8 -101°; hydrogen bond O1-H···N15 1.97 Å | 0.14 |
| 5 | H16-O1-C2-C3 2°; O1-C2-C3-C4 179°; C4-C5-C6-C7 69°; C5-C6-C7-C8 -107°; hydrogen bond O1-H···N15 1.97 Å | 0.26 |

## CC(=O)NCSCCN

| conformer | shape | relative energy (kcal/mol) |
| --- | --- | --- |
| 1 | C1-C2-N4-C5 177°; C2-N4-C5-S6 -99°; N4-C5-S6-C7 63°; C5-S6-C7-C8 73°; S6-C7-C8-N9 -164° | 0.00 |
| 2 | C1-C2-N4-C5 -175°; C2-N4-C5-S6 105°; N4-C5-S6-C7 -65°; C5-S6-C7-C8 -73°; S6-C7-C8-N9 -63° | 0.16 |
| 3 | C1-C2-N4-C5 178°; C2-N4-C5-S6 -100°; N4-C5-S6-C7 64°; C5-S6-C7-C8 73°; S6-C7-C8-N9 -170° | 0.49 |
| 4 | C1-C2-N4-C5 175°; C2-N4-C5-S6 -139°; N4-C5-S6-C7 -83°; C5-S6-C7-C8 51°; S6-C7-C8-N9 47°; hydrogen bond N4-H···N9 2.05 Å | 1.14 |
| 5 | C1-C2-N4-C5 180°; C2-N4-C5-S6 -114°; N4-C5-S6-C7 85°; C5-S6-C7-C8 -74°; S6-C7-C8-N9 -59° | 1.75 |